Calculated conformers (gas phase, atoms numbered as in the SMILES, hydrogens last, ±0.4 kJ/mol)

**CC(=O)c1cccc(/N=N/[C@H]2OCC[C@]3(C=O)NCC[C@H]23)c1**

conformer	shape	ΔE (kJ/mol)
1	C1-C2-C4-C5 -179°; C7-C8-N9-N10 16°; N9-N10-C11-O12 158°; C14-C15-C16-O17 -139°; N10 on C11 axial; C16 on C15 axial; N18 on C15 equatorial; C20 on C21 axial; hydrogen bond N18-H···O17 2.18 Å	0.00
2	C1-C2-C4-C5 179°; C7-C8-N9-N10 -15°; N9-N10-C11-O12 136°; C14-C15-C16-O17 -3°; N10 on C11 axial; C16 on C15 axial; N18 on C15 equatorial; C20 on C21 axial	1.37
3	C1-C2-C4-C5 1°; C7-C8-N9-N10 10°; N9-N10-C11-O12 9°; C14-C15-C16-O17 -2°; N10 on C11 axial; C16 on C15 axial; N18 on C15 equatorial; C20 on C21 axial	4.10
4	C1-C2-C4-C5 3°; C7-C8-N9-N10 3°; N9-N10-C11-O12 145°; C14-C15-C16-O17 -117°	9.97
5	C1-C2-C4-C5 178°; C7-C8-N9-N10 0°; N9-N10-C11-O12 145°; C14-C15-C16-O17 -6°	13.31

**CC(=O)c1cccc(/N=N/[C@H]2OCC[C@]3(C=O)NCC[C@@H]23)c1**

conformer	shape	ΔE (kJ/mol)
1	C1-C2-C4-C5 -178°; C7-C8-N9-N10 177°; N9-N10-C11-O12 140°; C14-C15-C16-O17 -20°; N10 on C11 axial; C16 on C15 axial; N18 on C15 equatorial; C20 on C21 equatorial	0.00
2	C1-C2-C4-C5 178°; C7-C8-N9-N10 -7°; N9-N10-C11-O12 138°; C14-C15-C16-O17 -20°; N10 on C11 axial; C16 on C15 axial; N18 on C15 equatorial; C20 on C21 equatorial	5.23
3	C1-C2-C4-C5 -180°; C7-C8-N9-N10 -26°; N9-N10-C11-O12 128°; C14-C15-C16-O17 -153°; N10 on C11 axial; C16 on C15 axial; N18 on C15 equatorial; C20 on C21 equatorial	8.38
4	C1-C2-C4-C5 0°; C7-C8-N9-N10 -26°; N9-N10-C11-O12 130°; C14-C15-C16-O17 -153°; N10 on C11 axial; C16 on C15 axial; N18 on C15 equatorial; C20 on C21 equatorial	9.58
5	C1-C2-C4-C5 1°; C7-C8-N9-N10 -6°; N9-N10-C11-O12 140°; C14-C15-C16-O17 -11°; N10 on C11 axial; C16 on C15 axial; N18 on C15 equatorial; C20 on C21 equatorial	12.77